Electron affinities of radicals (calculated, gas phase, 298.15 K, from a machine-learned potential, ±0.02 eV)

| radical | anion | electron affinity (eV) |
| --- | --- | --- |
| [CH2]C(=O)C1CCCCC1C(F)(F)F | [CH2-]C(=O)C1CCCCC1C(F)(F)F | 2.112 |
| [CH2]C(=O)NBCC(F)F | [CH2-]C(=O)NBCC(F)F | 2.236 |
| CC(=O)[N]BCC(F)F | CC(=O)[N-]BCC(F)F | 3.345 |
| [CH2]C(=O)OCN(C=O)CC1CCC1 | [CH2-]C(=O)OCN(C=O)CC1CCC1 | 2.273 |
| CC(C)(C)N(C([O])=O)c1ccccc1 | CC(C)(C)N(C(=O)[O-])c1ccccc1 | 3.394 |